Geometry of COc1[nH]nnc1C(F)(F)[Si@@](C)(C/C=N/O)CP(C)C, C10H19F2N4O2PSi, calculated (isolated molecules, Å, at the energy minimum)

Rotational constants (GHz): 0.374, 0.202, 0.170

39
COc1[nH]nnc1C(F)(F)[Si@@](C)(C/C=N/O)CP(C)C
C -1.4824 4.4242 1.3175
O -1.6887 4.3016 -0.0961
C -1.5748 3.0837 -0.6133
N -1.9253 2.9135 -1.9023
N -1.7698 1.6352 -2.3005
N -1.3227 0.9866 -1.2761
C -1.1765 1.8225 -0.2047
C -0.6415 1.2667 1.0603
F -1.6046 1.3587 2.0566
F 0.3995 2.0640 1.5193
Si 0.0297 -0.5467 1.0282
C 0.4160 -0.9113 2.8103
C -1.3088 -1.7357 0.4506
C -0.7730 -3.1195 0.3439
N -0.9520 -3.9587 1.2869
O -0.3121 -5.1766 0.9814
C 1.6171 -0.6137 0.0463
P 1.7396 0.0634 -1.6662
C 3.4557 -0.4871 -2.0373
C 0.8376 -1.2351 -2.5978
H -0.4418 4.2362 1.5638
H -2.1223 3.7264 1.8521
H -1.7517 5.4458 1.5577
H -2.2613 3.6130 -2.5408
H 1.2078 -0.2609 3.1818
H 0.7391 -1.9476 2.9183
H -0.4661 -0.7683 3.4342
H -1.7029 -1.4033 -0.5082
H -2.1118 -1.7090 1.1898
H -0.1939 -3.4096 -0.5308
H -0.5462 -5.7252 1.7327
H 2.3404 -0.0501 0.6463
H 1.9585 -1.6575 0.0555
H 3.5983 -1.5484 -1.8248
H 3.6739 -0.3042 -3.0896
H 4.1620 0.0914 -1.4426
H 1.0046 -1.0845 -3.6643
H -0.2303 -1.1432 -2.4094
H 1.1807 -2.2367 -2.3286